Conformers (computed, isolated molecules, atoms numbered as in the SMILES, hydrogens last, from a machine-learned potential, ±0.1 kcal/mol):

C=C[C@H](CN)S/C=C/c1ccc(OC)cc1

conformer: shape | ΔE (kcal/mol)
- 1: C1-C2-C3-C4 11°; C2-C3-C4-N5 174°; C3-C4-N5-H23 -62°; C2-C3-S6-C7 63°; C3-S6-C7-C8 145° | 0.00
- 2: C1-C2-C3-C4 -126°; C2-C3-C4-N5 174°; C3-C4-N5-H23 -61°; C2-C3-S6-C7 -68°; C3-S6-C7-C8 -145° | 0.10
- 3: C1-C2-C3-C4 -126°; C2-C3-C4-N5 170°; C3-C4-N5-H23 62°; C2-C3-S6-C7 -68°; C3-S6-C7-C8 -145° | 0.37
- 4: C1-C2-C3-C4 -123°; C2-C3-C4-N5 175°; C3-C4-N5-H23 58°; C2-C3-S6-C7 -65°; C3-S6-C7-C8 152° | 0.54
- 5: C1-C2-C3-C4 -126°; C2-C3-C4-N5 170°; C3-C4-N5-H23 61°; C2-C3-S6-C7 -70°; C3-S6-C7-C8 147° | 0.77

C=C[C@H](CN)S/C=C\c1ccc(OC)cc1

- 1: C1-C2-C3-C4 8°; C2-C3-C4-N5 172°; C3-C4-N5-H23 63°; C2-C3-S6-C7 63°; C3-S6-C7-C8 152° | 0.00
- 2: C1-C2-C3-C4 -120°; C2-C3-C4-N5 64°; C3-C4-N5-H23 63°; C2-C3-S6-C7 -62°; C3-S6-C7-C8 170° | 0.39
- 3: C1-C2-C3-C4 -124°; C2-C3-C4-N5 174°; C3-C4-N5-H23 57°; C2-C3-S6-C7 -68°; C3-S6-C7-C8 -161° | 0.45
- 4: C1-C2-C3-C4 6°; C2-C3-C4-N5 176°; C3-C4-N5-H23 -172°; C2-C3-S6-C7 -142°; C3-S6-C7-C8 170° | 1.57
- 5: C1-C2-C3-C4 117°; C2-C3-C4-N5 163°; C3-C4-N5-H23 -180°; C2-C3-S6-C7 -75°; C3-S6-C7-C8 -170° | 1.62

CC/C=C\c1scc(S(=O)(=O)Nc2nnon2)c1/C=C\[N+](=O)[O-]

- 1: C1-C2-C3-C4 130°; C3-C4-C5-S6 -130°; C7-C8-S9-O10 7°; C8-S9-N12-C13 53°; S9-N12-C13-N14 -164° | 0.00
- 2: C1-C2-C3-C4 -127°; C3-C4-C5-S6 -124°; C7-C8-S9-O10 9°; C8-S9-N12-C13 54°; S9-N12-C13-N14 -164° | 0.32
- 3: C1-C2-C3-C4 -127°; C3-C4-C5-S6 -120°; C7-C8-S9-O10 -167°; C8-S9-N12-C13 57°; S9-N12-C13-N14 -172° | 1.52
- 4: C1-C2-C3-C4 -129°; C3-C4-C5-S6 -119°; C7-C8-S9-O10 21°; C8-S9-N12-C13 -57°; S9-N12-C13-N14 -55° | 1.68

CSc1cocc1S(C)(=O)=O

- 1: C1-S2-C3-C4 -108°; C6-C7-S8-C9 -115° | 0.00
- 2: C1-S2-C3-C4 9°; C6-C7-S8-C9 -108° | 2.05

19
CSc1cocc1S(C)(=O)=O conformer 1, 0.00 kcal/mol
C 0.858 -1.083 2.387
S -0.700 -1.335 1.502
C -0.913 0.234 0.759
C -1.827 1.167 1.132
O -1.794 2.247 0.305
C -0.841 2.006 -0.621
C -0.267 0.797 -0.403
S 1.024 0.163 -1.386
C 0.301 -1.254 -2.143
O 1.293 1.141 -2.397
O 2.076 -0.291 -0.526
H 1.088 -2.036 2.856
H 1.645 -0.815 1.689
H 0.733 -0.322 3.152
H -2.547 1.192 1.928
H -0.666 2.762 -1.364
H -0.524 -0.935 -2.773
H 1.089 -1.709 -2.738
H -0.028 -1.930 -1.357

19
CSc1cocc1S(C)(=O)=O conformer 2, 2.05 kcal/mol
C -2.849 0.647 -1.241
S -1.610 1.009 0.011
C -0.234 0.248 -0.739
C -0.101 -0.276 -1.986
O 1.161 -0.773 -2.173
C 1.839 -0.569 -1.030
C 1.048 0.046 -0.115
S 1.565 0.485 1.487
C 0.720 -0.674 2.516
O 2.970 0.219 1.564
O 1.045 1.785 1.783
H -2.608 1.146 -2.177
H -2.941 -0.426 -1.396
H -3.789 1.040 -0.862
H -0.768 -0.368 -2.821
H 2.863 -0.890 -0.990
H 1.077 -1.674 2.290
H 0.963 -0.397 3.540
H -0.349 -0.579 2.340

C[C@H]1OSCCC[C@H]1C(N)=O

- 1: C7-C8-C9-N10 71°; C8-C9-N10-H23 174°; hydrogen bond N10-H···O3 2.17 Å | 0.00
- 2: C7-C8-C9-N10 -158°; C8-C9-N10-H23 177° | 3.20
- 3: C7-C8-C9-N10 -127°; C8-C9-N10-H23 -1° | 3.31
- 4: C7-C8-C9-N10 -160°; C8-C9-N10-H23 176° | 4.17
- 5: C7-C8-C9-N10 -65°; C8-C9-N10-H23 -8° | 4.36

C[C@H]1OSCCC[C@@H]1C(N)=O

- 1: C7-C8-C9-N10 107°; C8-C9-N10-H23 0° | 0.00
- 2: C7-C8-C9-N10 -54°; C8-C9-N10-H23 14° | 1.38
- 3: C7-C8-C9-N10 111°; C8-C9-N10-H23 -177° | 1.68